Conformers, computed (gas phase, atoms numbered as in the SMILES, hydrogens last, machine-learned potential, ±0.1 kcal/mol)

**N#CC/C=C/[C@H](O)F**

conformer: shape, relative energy (kcal/mol)
- 1: C2-C3-C4-C5 3°; C4-C5-C6-O7 -6°; C5-C6-O7-H14 172°, 0.00
- 2: C2-C3-C4-C5 1°; C4-C5-C6-O7 -127°; C5-C6-O7-H14 178°, 0.51
- 3: C2-C3-C4-C5 125°; C4-C5-C6-O7 -10°; C5-C6-O7-H14 170°, 0.81
- 4: C2-C3-C4-C5 -123°; C4-C5-C6-O7 -129°; C5-C6-O7-H14 175°, 0.94
- 5: C2-C3-C4-C5 126°; C4-C5-C6-O7 -126°; C5-C6-O7-H14 176°, 1.04

**N#CC/C=C\[C@H](O)F**

- 1: C2-C3-C4-C5 -45°; C4-C5-C6-O7 -47°; C5-C6-O7-H14 163°, 0.00
- 2: C2-C3-C4-C5 129°; C4-C5-C6-O7 -179°; C5-C6-O7-H14 173°, 0.27
- 3: C2-C3-C4-C5 -146°; C4-C5-C6-O7 -23°; C5-C6-O7-H14 176°, 0.76
- 4: C2-C3-C4-C5 -122°; C4-C5-C6-O7 114°; C5-C6-O7-H14 -47°, 0.81

**N#CC/C=C/[C@H](O)c1ccco1**

- 1: C2-C3-C4-C5 -2°; C4-C5-C6-O7 3°; C5-C6-O7-H18 -172°; C5-C6-C8-C9 6°, 0.00
- 2: C2-C3-C4-C5 1°; C4-C5-C6-O7 -1°; C5-C6-O7-H18 -78°; C5-C6-C8-C9 -116°, 0.85
- 3: C2-C3-C4-C5 0°; C4-C5-C6-O7 132°; C5-C6-O7-H18 -67°; C5-C6-C8-C9 -111°, 1.08
- 4: C2-C3-C4-C5 5°; C4-C5-C6-O7 -117°; C5-C6-O7-H18 -164°; C5-C6-C8-C9 -4°, 1.28
- 5: C2-C3-C4-C5 -121°; C4-C5-C6-O7 -2°; C5-C6-O7-H18 -75°; C5-C6-C8-C9 -118°, 1.67

**N#Cc1ccc([C@H](O)/C=C/C2CCC2)cc1**

- 1: C5-C6-C7-O8 5°; C6-C7-O8-H20 -173°; C6-C7-C9-C10 -122°; C9-C10-C11-C12 130°, 0.00
- 2: C5-C6-C7-O8 -170°; C6-C7-O8-H20 -171°; C6-C7-C9-C10 -123°; C9-C10-C11-C12 128°, 0.01
- 3: C5-C6-C7-O8 12°; C6-C7-O8-H20 -171°; C6-C7-C9-C10 -121°; C9-C10-C11-C12 -113°, 0.30
- 4: C5-C6-C7-O8 3°; C6-C7-O8-H20 -172°; C6-C7-C9-C10 -121°; C9-C10-C11-C12 -130°, 1.00
- 5: C5-C6-C7-O8 -146°; C6-C7-O8-H20 56°; C6-C7-C9-C10 -112°; C9-C10-C11-C12 -58°, 3.05